**Calculated conformers of N=C(CC(=O)O)OCc1ccc([N+](=O)[O-])cc1 (isolated molecules, atoms numbered as in the SMILES, hydrogens last, ±0.4 kJ/mol)**

conformer	shape	ΔE (kJ/mol)
1	N1-C2-C3-C4 2°; C2-C3-C4-O5 0°; C3-C4-O6-H21 180°; N1-C2-O7-C8 2°; C2-O7-C8-C9 85°; hydrogen bond N1-H···O5 2.05 Å	0.0
2	N1-C2-C3-C4 -110°; C2-C3-C4-O5 1°; C3-C4-O6-H21 -180°; N1-C2-O7-C8 1°; C2-O7-C8-C9 75°	3.2
3	N1-C2-C3-C4 105°; C2-C3-C4-O5 -11°; C3-C4-O6-H21 179°; N1-C2-O7-C8 -5°; C2-O7-C8-C9 -179°	8.0
4	N1-C2-C3-C4 111°; C2-C3-C4-O5 -5°; C3-C4-O6-H21 179°; N1-C2-O7-C8 1°; C2-O7-C8-C9 -72°	8.8
5	N1-C2-C3-C4 1°; C2-C3-C4-O5 179°; C3-C4-O6-H21 1°; N1-C2-O7-C8 1°; C2-O7-C8-C9 179°; hydrogen bond O6-H···N1 1.74 Å	11.8